## Enthalpies of homolysis (computed, isolated molecules, 298.15 K, some bonds left out, from a machine-learned potential, ±2 kJ/mol)

### NC(=O)C=Cc1ccc(NCCO)nc1

| bond | radicals formed | enthalpy of homolysis (kJ/mol) |
| --- | --- | --- |
| C-C | [CH]=CC(N)=O + OCCNc1cc[c]cn1 | 502.5 |
| C-H | NC(=O)C=Cc1c[c]c(NCCO)nc1 + [H] | 472.7 |
| C-H | NC(=O)C=Cc1[c]cc(NCCO)nc1 + [H] | 467.5 |
| N-H | [NH]C(=O)C=Cc1ccc(NCCO)nc1 + [H] | 464.1 |
| C-H | NC(=O)[C]=Cc1ccc(NCCO)nc1 + [H] | 460.8 |
| C-H | NC(=O)C=Cc1[c]nc(NCCO)cc1 + [H] | 453.3 |
| O-H | NC(=O)C=Cc1ccc(NCC[O])nc1 + [H] | 441.3 |
| C-H | NC(=O)C=[C]c1ccc(NCCO)nc1 + [H] | 436.4 |
| C-N | NC(=O)C=Cc1cc[c]nc1 + [NH]CCO | 433.5 |
| C-C | N[C]=O + [CH]=Cc1ccc(NCCO)nc1 | 418.5 |
| C-N | [NH2] + O=[C]C=Cc1ccc(NCCO)nc1 | 416.7 |
| C-O | [CH2]CNc1ccc(C=CC(N)=O)cn1 + [OH] | 405.3 |
| C-H | NC(=O)C=Cc1ccc(NC[CH]O)nc1 + [H] | 388.2 |
| C-H | NC(=O)C=Cc1ccc(N[CH]CO)nc1 + [H] | 385.3 |
| N-H | NC(=O)C=Cc1ccc([N]CCO)nc1 + [H] | 385.0 |
| C-C | [CH2]Nc1ccc(C=CC(N)=O)cn1 + [CH2]O | 335.8 |
| C-N | [NH]c1ccc(C=CC(N)=O)cn1 + [CH2]CO | 328.6 |

### NC(=O)CC1CCC(C(N)=O)CC1

| bond | radicals formed | enthalpy of homolysis (kJ/mol) |
| --- | --- | --- |
| N-H | [NH]C(=O)CC1CCC(C(N)=O)CC1 + [H] | 471.4 |
| N-H | [NH]C(=O)C1CCC(CC(N)=O)CC1 + [H] | 468.2 |
| C-H | NC(=O)CC1C[CH]C(C(N)=O)CC1 + [H] | 414.2 |
| C-N | [NH2] + NC(=O)C1CCC(C[C]=O)CC1 | 411.7 |
| C-N | NC(=O)CC1CCC([C]=O)CC1 + [NH2] | 409.5 |
| C-H | NC(=O)CC1[CH]CC(C(N)=O)CC1 + [H] | 409.1 |
| C-H | NC(=O)C[C]1CCC(C(N)=O)CC1 + [H] | 407.8 |
| C-H | NC(=O)[CH]C1CCC(C(N)=O)CC1 + [H] | 395.5 |
| C-H | NC(=O)CC1CC[C](C(N)=O)CC1 + [H] | 384.5 |
| C-C | N[C]=O + [CH2]C1CCC(C(N)=O)CC1 | 365.8 |
| C-C | NC(=O)CC1CC[CH]CC1 + N[C]=O | 360.4 |
| C-C | [CH2]C(N)=O + NC(=O)C1CC[CH]CC1 | 360.3 |

### NC(=O)CC1CCCS1

| bond | radicals formed | enthalpy of homolysis (kJ/mol) |
| --- | --- | --- |
| N-H | [NH]C(=O)CC1CCCS1 + [H] | 471.4 |
| C-N | [NH2] + O=[C]CC1CCCS1 | 414.0 |
| C-H | NC(=O)CC1C[CH]CS1 + [H] | 413.0 |
| C-H | NC(=O)CC1[CH]CCS1 + [H] | 413.0 |
| C-H | NC(=O)[CH]C1CCCS1 + [H] | 394.0 |
| C-H | NC(=O)CC1CC[CH]S1 + [H] | 384.3 |
| C-H | NC(=O)C[C]1CCCS1 + [H] | 375.4 |
| C-C | N[C]=O + [CH2]C1CCCS1 | 364.1 |
| C-C | [CH2]C(N)=O + [CH]1CCCS1 | 329.1 |

### NC(=O)CCCS(=O)(=O)c1nc(C(F)(F)F)c(C(F)F)s1

| bond | radicals formed | enthalpy of homolysis (kJ/mol) |
| --- | --- | --- |
| C-F | NC(=O)CCCS(=O)(=O)c1nc([C](F)F)c(C(F)F)s1 + [F] | 497.8 |
| N-H | [NH]C(=O)CCCS(=O)(=O)c1nc(C(F)(F)F)c(C(F)F)s1 + [H] | 473.3 |
| C-C | NC(=O)CCCS(=O)(=O)c1nc(C(F)(F)F)[c]s1 + F[CH]F | 452.8 |
| C-C | NC(=O)CCCS(=O)(=O)c1n[c]c(C(F)F)s1 + F[C](F)F | 452.7 |
| C-F | NC(=O)CCCS(=O)(=O)c1nc(C(F)(F)F)c([CH]F)s1 + [F] | 449.0 |
| C-N | [NH2] + O=[C]CCCS(=O)(=O)c1nc(C(F)(F)F)c(C(F)F)s1 | 421.8 |
| C-H | NC(=O)CC[CH]S(=O)(=O)c1nc(C(F)(F)F)c(C(F)F)s1 + [H] | 419.1 |
| C-H | NC(=O)C[CH]CS(=O)(=O)c1nc(C(F)(F)F)c(C(F)F)s1 + [H] | 410.4 |
| C-H | NC(=O)[CH]CCS(=O)(=O)c1nc(C(F)(F)F)c(C(F)F)s1 + [H] | 405.5 |
| C-C | [CH2]CC(N)=O + [CH2]S(=O)(=O)c1nc(C(F)(F)F)c(C(F)F)s1 | 400.8 |
| C-H | NC(=O)CCCS(=O)(=O)c1nc(C(F)(F)F)c([C](F)F)s1 + [H] | 390.1 |
| C-C | N[C]=O + [CH2]CCS(=O)(=O)c1nc(C(F)(F)F)c(C(F)F)s1 | 376.3 |
| C-C | [CH2]C(N)=O + [CH2]CS(=O)(=O)c1nc(C(F)(F)F)c(C(F)F)s1 | 366.6 |
| C-S | [CH2]CCC(N)=O + O=[S](=O)c1nc(C(F)(F)F)c(C(F)F)s1 | 324.5 |
| C-S | NC(=O)CCC[S](=O)=O + FC(F)c1s[c]nc1C(F)(F)F | 320.3 |

### NC(=O)CCc1ccncc1N

| bond | radicals formed | enthalpy of homolysis (kJ/mol) |
| --- | --- | --- |
| N-H | [NH]C(=O)CCc1ccncc1N + [H] | 474.8 |
| C-H | NC(=O)CCc1[c]cncc1N + [H] | 468.6 |
| C-H | NC(=O)CCc1c[c]ncc1N + [H] | 452.8 |
| C-C | [CH2]CC(N)=O + Nc1[c]ccnc1 | 447.1 |
| C-N | NC(=O)CCc1[c]cncc1 + [NH2] | 445.5 |
| C-H | NC(=O)CCc1ccn[c]c1N + [H] | 444.8 |
| C-N | [NH2] + Nc1cnccc1CC[C]=O | 424.1 |
| C-H | NC(=O)[CH]Cc1ccncc1N + [H] | 393.1 |
| N-H | [NH]c1cnccc1CCC(N)=O + [H] | 383.6 |
| C-H | NC(=O)C[CH]c1ccncc1N + [H] | 381.3 |
| C-C | N[C]=O + [CH2]Cc1ccncc1N | 376.7 |
| C-C | [CH2]C(N)=O + [CH2]c1ccncc1N | 325.1 |

### NC(=O)CNC12CCCCC1CCC2Cl

| bond | radicals formed | enthalpy of homolysis (kJ/mol) |
| --- | --- | --- |
| N-H | [NH]C(=O)CNC12CCCCC1CCC2Cl + [H] | 478.0 |
| C-N | [NH2] + O=[C]CNC12CCCCC1CCC2Cl | 423.6 |
| C-H | NC(=O)CNC12CCC[CH]C1CCC2Cl + [H] | 412.7 |
| C-H | NC(=O)CNC12CC[CH]CC1CCC2Cl + [H] | 412.3 |
| C-H | NC(=O)CNC12C[CH]CCC1CCC2Cl + [H] | 411.2 |
| C-H | NC(=O)CNC12[CH]CCCC1CCC2Cl + [H] | 409.7 |
| C-H | NC(=O)CNC12CCCCC1[CH]CC2Cl + [H] | 403.1 |
| N-H | NC(=O)C[N]C12CCCCC1CCC2Cl + [H] | 402.1 |
| C-H | NC(=O)CNC12CCCC[C]1CCC2Cl + [H] | 400.3 |
| C-H | NC(=O)CNC12CCCCC1CC[C]2Cl + [H] | 399.7 |
| C-H | NC(=O)CNC12CCCCC1C[CH]C2Cl + [H] | 397.3 |
| C-Cl | NC(=O)CNC12[CH]CCC1CCCC2 + [Cl] | 354.4 |
| C-H | NC(=O)[CH]NC12CCCCC1CCC2Cl + [H] | 344.2 |
| C-C | N[C]=O + [CH2]NC12CCCCC1CCC2Cl | 338.8 |
| C-N | [CH2]C(N)=O + [NH]C12CCCCC1CCC2Cl | 338.5 |

### NC(=O)CNNc1nonc1F

| bond | radicals formed | enthalpy of homolysis (kJ/mol) |
| --- | --- | --- |
| C-F | NC(=O)CNNc1[c]non1 + [F] | 528.3 |
| N-H | [NH]C(=O)CNNc1nonc1F + [H] | 476.4 |
| C-N | [NH2] + O=[C]CNNc1nonc1F | 421.8 |
| C-N | [NH]NCC(N)=O + Fc1[c]non1 | 381.8 |
| C-H | NC(=O)[CH]NNc1nonc1F + [H] | 367.7 |
| C-C | N[C]=O + [CH2]NNc1nonc1F | 354.6 |
| N-H | NC(=O)C[N]Nc1nonc1F + [H] | 346.8 |
| N-H | NC(=O)CN[N]c1nonc1F + [H] | 314.9 |
| C-N | [CH2]C(N)=O + [NH]Nc1nonc1F | 277.0 |
| N-N | [NH]CC(N)=O + [NH]c1nonc1F | 235.3 |

### NC(=O)COc1ccccc1N

| bond | radicals formed | enthalpy of homolysis (kJ/mol) |
| --- | --- | --- |
| N-H | [NH]C(=O)COc1ccccc1N + [H] | 484.6 |
| C-H | NC(=O)COc1c[c]ccc1N + [H] | 475.1 |
| C-H | NC(=O)COc1cc[c]cc1N + [H] | 474.3 |
| C-H | NC(=O)COc1ccc[c]c1N + [H] | 473.8 |
| C-H | NC(=O)COc1[c]cccc1N + [H] | 472.9 |
| C-N | NC(=O)COc1[c]cccc1 + [NH2] | 438.6 |
| C-N | [NH2] + Nc1ccccc1OC[C]=O | 427.7 |
| C-O | NC(=O)C[O] + Nc1[c]cccc1 | 426.6 |
| C-H | NC(=O)[CH]Oc1ccccc1N + [H] | 383.5 |
| N-H | [NH]c1ccccc1OCC(N)=O + [H] | 377.0 |
| C-C | N[C]=O + [CH2]Oc1ccccc1N | 358.4 |
| C-O | [CH2]C(N)=O + Nc1ccccc1[O] | 227.9 |